## Isomers, computed (gas phase, 298.15 K)

### C7H14OSi (±1.7 kJ/mol)

isomer: relative enthalpy (kJ/mol)
C=C(/C=C\O)[Si](C)(C)C: 0.0
C=C([C@H]1CO1)[Si](C)(C)C: 69.9
C=C[C@H]1O[C@@H]1[Si](C)(C)C: 71.8
C=C[C@H](O)C[C@H]([SiH3])C=C: 150.7
C=C[C@H](C)OC/C=C/[SiH3]: 177.3

### C8H12O4 (±0.9 kJ/mol)

C=CO[C@H](/C=C/CCO)C(=O)O: 0.0
C=CO[C@H](/C=C\CCO)C(=O)O: 5.7

### C5H8N2O2S (±1.9 kJ/mol)

NC(=O)N1C[C@H](S)CC1=O: 0.0
Cc1nc(S(C)(=O)=O)c[nH]1: 154.4
C=CCS(=O)(=O)NCC#N: 254.0
ONCCOc1ccns1: 369.5

### C9H6N6O5 (±4 kJ/mol)

O=C(NC(=O)c1c[nH]nn1)Oc1ccnnc1C(=O)O: 0.0
NC(=O)c1cncc(O/C=N/c2cnon2)c1[N+](=O)[O-]: 462.9

### C5H9NO2S (±0.8 kJ/mol)

CSC/C=N/CC(=O)O: 0.0
CSC/C=N\CC(=O)O: 10.2

### C16H11N (±3 kJ/mol)

C#Cc1cc2cccc(-c3ccccc3)c2[nH]1: 0.0
C#Cc1c[nH]c2cc(-c3ccccc3)ccc12: 1.4
C#Cc1ccc2c(-c3ccccc3)c[nH]c2c1: 4.1
CC#Cc1ccc(-c2ccc(C#N)cc2)cc1: 17.9
N#Cc1ccc(C=C=Cc2ccccc2)cc1: 24.3
C#CCc1cccc(-c2ccc(C#N)cc2)c1: 45.9
C#CCc1ccc(-c2ccc(C#N)cc2)cc1: 48.1
C#C[C@H](c1ccccc1)c1ccc(C#N)cc1: 63.9